Effects of one substituent, calculated (gas phase, 298.15 K, from a machine-learned potential, ±0.5 kcal/mol)

Bond dissociation enthalpy

substituent	molecule	product	bond dissociation enthalpy (kcal/mol)
benzyl	ClCc1cccc(CCc2ccccc2)c1	ClCc1cc[c]c(CCc2ccccc2)c1 + [H]	112.7
cyclobutyl	ClCc1cccc(CC2CCC2)c1	ClCc1cc[c]c(CC2CCC2)c1 + [H]	112.8
oxiranyl	ClCc1cccc(CC2CO2)c1	ClCc1cc[c]c(CC2CO2)c1 + [H]	112.8
methyl	CCc1cccc(CCl)c1	CCc1[c]ccc(CCl)c1 + [H]	112.8
H	Cc1cccc(CCl)c1	Cc1[c]ccc(CCl)c1 + [H]	112.8
carboxy	O=C(O)Cc1cccc(CCl)c1	O=C(O)Cc1[c]ccc(CCl)c1 + [H]	112.9
vinyl	C=CCc1cccc(CCl)c1	C=CCc1[c]ccc(CCl)c1 + [H]	113.0
formyl	O=CCc1cccc(CCl)c1	O=CCc1[c]ccc(CCl)c1 + [H]	113.0
acetyl	CC(=O)Cc1cccc(CCl)c1	CC(=O)Cc1[c]ccc(CCl)c1 + [H]	113.1
cyano	N#CCc1cccc(CCl)c1	N#CCc1[c]ccc(CCl)c1 + [H]	113.4
chloro	ClCc1cccc(CCl)c1	ClCc1[c]ccc(CCl)c1 + [H]	113.4

substituent	molecule	product	bond dissociation enthalpy (kcal/mol)
carbamoyl	CC(C)CNC(=O)c1cccc(C(N)=O)c1	CC(C)CNC(=O)c1cc[c]c(C(N)=O)c1 + [H]	111.1
dimethylamino	CC(C)CNC(=O)c1cccc(N(C)C)c1	CC(C)CNC(=O)c1cc[c]c(N(C)C)c1 + [H]	111.4
isopropyl	CC(C)CNC(=O)c1cccc(C(C)C)c1	CC(C)CNC(=O)c1cc[c]c(C(C)C)c1 + [H]	112.3
aminomethyl	CC(C)CNC(=O)c1cccc(CN)c1	CC(C)CNC(=O)c1cc[c]c(CN)c1 + [H]	112.6
ethyl	CCc1cccc(C(=O)NCC(C)C)c1	CCc1[c]ccc(C(=O)NCC(C)C)c1 + [H]	112.7
mercapto	CC(C)CNC(=O)c1cccc(S)c1	CC(C)CNC(=O)c1cc[c]c(S)c1 + [H]	113.3
amino	CC(C)CNC(=O)c1cccc(N)c1	CC(C)CNC(=O)c1cc[c]c(N)c1 + [H]	113.4
formyl	CC(C)CNC(=O)c1cccc(C=O)c1	CC(C)CNC(=O)c1cc[c]c(C=O)c1 + [H]	113.6
methoxycarbonyl	COC(=O)c1cccc(C(=O)NCC(C)C)c1	COC(=O)c1[c]ccc(C(=O)NCC(C)C)c1 + [H]	113.9
trifluoromethyl	CC(C)CNC(=O)c1cccc(C(F)(F)F)c1	CC(C)CNC(=O)c1cc[c]c(C(F)(F)F)c1 + [H]	114.3
chloro	CC(C)CNC(=O)c1cccc(Cl)c1	CC(C)CNC(=O)c1cc[c]c(Cl)c1 + [H]	114.6
acetoxy	CC(=O)Oc1cccc(C(=O)NCC(C)C)c1	CC(=O)Oc1[c]ccc(C(=O)NCC(C)C)c1 + [H]	114.9

Deprotonation enthalpy

substituent	molecule	product	deprotonation enthalpy (kcal/mol)
methylsulfonyl	COCNS(=O)(=O)CS(C)(=O)=O	COCNS(=O)(=O)[CH-]S(C)(=O)=O	335.9
carboxy	COCNS(=O)(=O)CC(=O)O	COCNS(=O)(=O)[CH-]C(=O)O	336.5
cyano	COCNS(=O)(=O)CC#N	COCNS(=O)(=O)[CH-]C#N	338.0
methoxycarbonyl	COCNS(=O)(=O)CC(=O)OC	COCNS(=O)(=O)[CH-]C(=O)OC	341.0
trifluoromethyl	COCNS(=O)(=O)CC(F)(F)F	COCNS(=O)(=O)[CH-]C(F)(F)F	346.8
ethynyl	C#CCS(=O)(=O)NCOC	C#C[CH-]S(=O)(=O)NCOC	348.8
carbamoyl	COCNS(=O)(=O)CC(N)=O	COCNS(=O)(=O)[CH-]C(N)=O	349.4
methylthio	COCNS(=O)(=O)CSC	COCNS(=O)(=O)[CH-]SC	354.2
mercapto	COCNS(=O)(=O)CS	COCNS(=O)(=O)[CH-]S	355.6
aminomethyl	COCNS(=O)(=O)CCN	COCNS(=O)(=O)[CH-]CN	362.5
H	COCNS(C)(=O)=O	[CH2-]S(=O)(=O)NCOC	366.0
dimethylamino	COCNS(=O)(=O)CN(C)C	COCNS(=O)(=O)[CH-]N(C)C	368.1